**Computed tautomers (gas phase, 298.15 K, from a machine-learned potential, ±3 kJ/mol)**

tautomer A,tautomer B,ΔH (A to B) (kJ/mol),ΔG (A to B) (kJ/mol),B at equilibrium (%)
NC(=O)c1cccc2cc(-c3ccccc3)[nH]c12,NC(=O)C1C=CC=C2C=C(c3ccccc3)N=C21,150,150,<1
NC(=O)c1cccc2cc(-c3ccccc3)[nH]c12,N=C(O)c1cccc2cc(-c3ccccc3)[nH]c12,55,57,<1
NC(=O)c1cccc2cc(-c3ccccc3)[nH]c12,N=C(O)C1C=CC=C2C=C(c3ccccc3)N=C21,203,204,<1
C=CN1CCC(C(=O)O)C1,C=CN1CCC(=C(O)O)C1,103,101,<1